# Calculated conformers (isolated molecules, atoms numbered as in the SMILES, hydrogens last, ±0.1 kcal/mol)

## N#CCNC(N)=O

conformer: shape | ΔE (kcal/mol)
- 1: C2-C3-N4-C5 83°; C3-N4-C5-N6 -168°; N4-C5-N6-H11 -167° | 0.00
- 2: C2-C3-N4-C5 165°; C3-N4-C5-N6 170°; N4-C5-N6-H11 30° | 0.23
- 3: C2-C3-N4-C5 -101°; C3-N4-C5-N6 172°; N4-C5-N6-H11 -29° | 0.47
- 4: C2-C3-N4-C5 79°; C3-N4-C5-N6 -22°; N4-C5-N6-H11 -34° | 1.74
- 5: C2-C3-N4-C5 63°; C3-N4-C5-N6 23°; N4-C5-N6-H11 26° | 3.21

12
N#CCNC(N)=O conformer 1, 0.00 kcal/mol
N 1.7194 1.9523 -1.8208
C 1.1835 0.9504 -1.6086
C 0.5402 -0.3413 -1.3101
N 0.3002 -0.5443 0.0992
C -0.8462 0.0229 0.6343
N -0.8789 0.0105 2.0082
O -1.7286 0.4876 -0.0538
H 1.1727 -1.1387 -1.6928
H -0.4184 -0.3773 -1.8204
H 1.1151 -0.5349 0.6895
H -1.7821 0.2293 2.3896
H -0.3769 -0.7165 2.4858

12
N#CCNC(N)=O conformer 2, 0.23 kcal/mol
N -1.1520 -3.1575 1.1024
C -0.4833 -2.3466 0.6225
C 0.3426 -1.3177 -0.0142
N -0.3207 -0.0333 0.0636
C 0.4551 1.0773 -0.2026
N -0.2662 2.2423 -0.3351
O 1.6611 1.0175 -0.3198
H 0.5565 -1.6238 -1.0402
H 1.2944 -1.2394 0.5048
H -1.2780 -0.0045 -0.2443
H -1.1206 2.3209 0.1880
H 0.3112 3.0647 -0.3250

12
N#CCNC(N)=O conformer 3, 0.47 kcal/mol
N -2.4107 -1.8132 -1.1768
C -1.2994 -1.5860 -0.9549
C 0.1073 -1.3042 -0.6209
N 0.2402 -0.3153 0.4156
C 0.5471 0.9831 0.0738
N 0.4782 1.8742 1.1177
O 0.9167 1.2943 -1.0396
H 0.5859 -2.2373 -0.3300
H 0.6120 -0.9137 -1.5020
H -0.1651 -0.5075 1.3132
H -0.1560 1.6917 1.8739
H 0.5437 2.8339 0.8301

12
N#CCNC(N)=O conformer 4, 1.74 kcal/mol
N 0.2727 1.6535 2.2558
C -0.2754 1.3395 1.2878
C -0.9464 0.8555 0.0685
N -0.0064 0.3933 -0.9242
C 0.6030 -0.8459 -0.8812
N 0.6405 -1.4276 0.3667
O 1.0389 -1.3743 -1.8813
H -1.5197 1.6779 -0.3517
H -1.6474 0.0741 0.3677
H -0.1275 0.7293 -1.8627
H 0.7430 -0.8294 1.1703
H 1.2246 -2.2459 0.3844

## OC1(O)CCCCc2nnccc21

- 1: H14-O1-C2-O3 59°; O1-C2-O3-H15 62° | 0.00
- 2: H14-O1-C2-O3 -63°; O1-C2-O3-H15 -50° | 1.30
- 3: H14-O1-C2-O3 -62°; O1-C2-O3-H15 -59° | 3.69
- 4: H14-O1-C2-O3 -72°; O1-C2-O3-H15 83° | 3.73

## CSc1cc(O)n[nH]1

- 1: C1-S2-C3-C4 1°; C4-C5-O6-H13 180° | 0.00
- 2: C1-S2-C3-C4 -1°; C4-C5-O6-H13 1° | 3.43

14
CSc1cc(O)n[nH]1 conformer 1, 0.00 kcal/mol
C 1.7248 -0.6556 1.8381
S 1.9794 -0.7952 0.0643
C 0.4398 -0.1889 -0.4821
C -0.6676 0.2867 0.1931
C -1.5662 0.6171 -0.8411
O -2.7998 1.1267 -0.6557
N -1.0878 0.3804 -2.0453
N 0.1550 -0.1181 -1.8002
H 2.6393 -1.0151 2.3014
H 0.8895 -1.2745 2.1545
H 1.5595 0.3808 2.1195
H -0.8168 0.3865 1.2508
H -3.1863 1.2547 -1.5273
H 0.7374 -0.3856 -2.5700

14
CSc1cc(O)n[nH]1 conformer 2, 3.43 kcal/mol
C 2.1555 -0.1555 -1.2917
S 0.5454 0.0902 -2.0514
C -0.4383 0.1011 -0.6127
C -0.1372 -0.0527 0.7275
C -1.3943 0.0575 1.3659
O -1.6723 -0.0203 2.6868
N -2.3862 0.2586 0.5255
N -1.7724 0.2828 -0.6871
H 2.8740 -0.1686 -2.1068
H 2.3887 0.6646 -0.6177
H 2.1895 -1.1056 -0.7650
H 0.8267 -0.2161 1.1736
H -0.8524 -0.1605 3.1625
H -2.3267 0.4245 -1.5095

## CC(C)[C@@H]1CCC[C@@H](CO)C1

- 1: C1-C2-C4-C5 -57°; C7-C8-C9-O10 -176°; C8-C9-O10-H29 60°; C2 on C4 equatorial; C9 on C8 axial | 0.00
- 2: C1-C2-C4-C5 -168°; C7-C8-C9-O10 -61°; C8-C9-O10-H29 -60°; C2 on C4 equatorial; C9 on C8 axial | 0.10
- 3: C1-C2-C4-C5 58°; C7-C8-C9-O10 -60°; C8-C9-O10-H29 -60°; C2 on C4 equatorial; C9 on C8 axial | 0.13
- 4: C1-C2-C4-C5 -167°; C7-C8-C9-O10 -175°; C8-C9-O10-H29 -70°; C2 on C4 equatorial; C9 on C8 axial | 0.28
- 5: C1-C2-C4-C5 -170°; C7-C8-C9-O10 63°; C8-C9-O10-H29 -180°; C2 on C4 equatorial; C9 on C8 axial | 1.85

## CC(C)[C@@H]1CCC[C@H](CO)C1

- 1: C1-C2-C4-C5 -56°; C7-C8-C9-O10 175°; C8-C9-O10-H29 -180°; C2 on C4 equatorial; C9 on C8 equatorial | 0.00
- 2: C1-C2-C4-C5 -168°; C7-C8-C9-O10 175°; C8-C9-O10-H29 178°; C2 on C4 equatorial; C9 on C8 equatorial | 0.01
- 3: C1-C2-C4-C5 -66°; C7-C8-C9-O10 174°; C8-C9-O10-H29 67°; C2 on C4 equatorial; C9 on C8 equatorial | 0.04
- 4: C1-C2-C4-C5 -180°; C7-C8-C9-O10 61°; C8-C9-O10-H29 -180°; C2 on C4 equatorial; C9 on C8 equatorial | 0.05
- 5: C1-C2-C4-C5 -67°; C7-C8-C9-O10 63°; C8-C9-O10-H29 -67°; C2 on C4 equatorial; C9 on C8 equatorial | 0.05

## CS(=O)(=O)/C=C/C=N\S

- 1: C1-S2-C5-C6 114°; C5-C6-C7-N8 180°; C7-N8-S9-H16 -180° | 0.00
- 2: C1-S2-C5-C6 116°; C5-C6-C7-N8 13°; C7-N8-S9-H16 177° | 1.71

16
CS(=O)(=O)/C=C/C=N\S conformer 1, 0.00 kcal/mol
C -1.4299 -2.3100 -0.7331
S -0.9615 -0.7647 -1.4444
O 0.3140 -0.9327 -2.0735
O -2.0813 -0.2608 -2.1808
C -0.7491 0.2751 -0.0437
C 0.4616 0.7458 0.2718
C 0.6579 1.6586 1.3895
N 1.7645 2.1696 1.7950
S 3.1952 1.7894 0.9764
H -0.6169 -2.6794 -0.1150
H -1.6087 -2.9791 -1.5721
H -2.3427 -2.1767 -0.1591
H -1.6537 0.5418 0.4879
H 1.3106 0.4406 -0.3296
H -0.2221 1.9463 1.9573
H 3.9623 2.5363 1.7734

16
CS(=O)(=O)/C=C/C=N\S conformer 2, 1.71 kcal/mol
C -0.3346 0.2512 -2.5728
S 0.3668 1.2604 -1.3066
O -0.3446 2.5033 -1.2896
O 1.7916 1.2376 -1.4554
C -0.0578 0.3934 0.1661
C 0.9217 -0.1067 0.9307
C 0.8016 -0.8024 2.2082
N -0.2197 -1.3011 2.8109
S -1.7618 -1.2069 2.1521
H 0.1480 -0.7216 -2.5622
H -1.4054 0.1696 -2.4081
H -0.1369 0.7691 -3.5090
H -1.1126 0.3902 0.3944
H 1.9355 0.0361 0.5734
H 1.7365 -0.9514 2.7386
H -2.3282 -1.9208 3.1294